Geometry, calculated (isolated molecules, Å, at the energy minimum)

20
C10H9N
C -2.2812 1.8265 -1.5213
C 0.9193 -0.6561 -1.0951
C 0.3131 -2.2085 1.1253
C 0.4076 -0.8280 1.2455
C -1.5107 1.9323 -0.5984
H -2.9698 1.7353 -2.3247
C 0.7902 1.4603 0.2821
N -0.8661 2.6119 1.6089
H 0.9890 -2.5054 -2.1798
C 0.8254 -2.0391 -1.2185
H 0.0780 -2.8089 1.9928
H 0.4508 -3.8921 -0.2024
C -0.5770 2.0548 0.4950
H 1.3972 1.7386 1.1420
C 0.5224 -2.8179 -0.1085
H -1.8291 2.9443 1.5942
H 1.1534 -0.0508 -1.9611
H 0.2402 -0.3522 2.2035
C 0.7155 -0.0397 0.1361
H 1.2317 1.8947 -0.6156
SMILES: C#CC(=N)Cc1ccccc1